Conformers (computed, gas phase, atoms numbered as in the SMILES, hydrogens last, ±0.1 kcal/mol)

CC(=O)N[C@H]1C[C@@H](Cl)OC1=O:

conformer: shape | energy above the lowest (kcal/mol)
1: C1-C2-N4-C5 171°; C2-N4-C5-C6 76° | 0.00
2: C1-C2-N4-C5 170°; C2-N4-C5-C6 78° | 0.08
3: C1-C2-N4-C5 173°; C2-N4-C5-C6 75° | 1.14
4: C1-C2-N4-C5 176°; C2-N4-C5-C6 121° | 1.27

CC(=O)N[C@H]1C[C@H](F)C(=O)O1:

1: C1-C2-N4-C5 -171°; C2-N4-C5-C6 -55° | 0.00
2: C1-C2-N4-C5 -168°; C2-N4-C5-C6 -58° | 2.05
3: C1-C2-N4-C5 169°; C2-N4-C5-C6 79° | 2.16
4: C1-C2-N4-C5 -13°; C2-N4-C5-C6 167° | 2.36
5: C1-C2-N4-C5 172°; C2-N4-C5-C6 74° | 2.74

CC(=O)N[C@H]1C[C@@H](N(C)C)OC1=O:

1: C1-C2-N4-C5 171°; C2-N4-C5-C6 75°; C6-C7-N8-C9 61° | 0.00
2: C1-C2-N4-C5 173°; C2-N4-C5-C6 75°; C6-C7-N8-C9 -171° | 0.17
3: C1-C2-N4-C5 -168°; C2-N4-C5-C6 -68°; C6-C7-N8-C9 65° | 1.26
4: C1-C2-N4-C5 172°; C2-N4-C5-C6 74°; C6-C7-N8-C9 -59° | 2.29
5: C1-C2-N4-C5 172°; C2-N4-C5-C6 76°; C6-C7-N8-C9 52° | 3.43

CC(=O)N[C@H]1C[C@@H](N)C(=O)O1:

1: C1-C2-N4-C5 174°; C2-N4-C5-C6 148°; C6-C7-N8-H20 168° | 0.00
2: C1-C2-N4-C5 170°; C2-N4-C5-C6 155°; C6-C7-N8-H20 168° | 0.01
3: C1-C2-N4-C5 173°; C2-N4-C5-C6 151°; C6-C7-N8-H20 -91° | 1.23
4: C1-C2-N4-C5 174°; C2-N4-C5-C6 150°; C6-C7-N8-H20 63° | 1.36
5: C1-C2-N4-C5 -14°; C2-N4-C5-C6 169°; C6-C7-N8-H20 63° | 2.41

CC(=O)N[C@H]1C[C@H](NC(C)=O)C(=O)O1:

1: C1-C2-N4-C5 -169°; C2-N4-C5-C6 -56°; C6-C7-N8-C9 -66°; C7-N8-C9-C10 -171° | 0.00
2: C1-C2-N4-C5 -172°; C2-N4-C5-C6 -55°; C6-C7-N8-C9 66°; C7-N8-C9-C10 172° | 0.83
3: C1-C2-N4-C5 170°; C2-N4-C5-C6 81°; C6-C7-N8-C9 77°; C7-N8-C9-C10 174° | 1.86
4: C1-C2-N4-C5 -12°; C2-N4-C5-C6 174°; C6-C7-N8-C9 76°; C7-N8-C9-C10 171° | 2.07
5: C1-C2-N4-C5 -14°; C2-N4-C5-C6 166°; C6-C7-N8-C9 -64°; C7-N8-C9-C10 -175° | 2.34

CC(=O)N[C@@H]1C[C@H](NC(C)=O)C(=O)O1:

1: C1-C2-N4-C5 170°; C2-N4-C5-C6 57°; C6-C7-N8-C9 114°; C7-N8-C9-C10 177°; hydrogen bond N8-H···O3 2.14 Å | 0.00
2: C1-C2-N4-C5 -174°; C2-N4-C5-C6 -152°; C6-C7-N8-C9 75°; C7-N8-C9-C10 171° | 0.21
3: C1-C2-N4-C5 13°; C2-N4-C5-C6 -167°; C6-C7-N8-C9 73°; C7-N8-C9-C10 172° | 1.34
4: C1-C2-N4-C5 -176°; C2-N4-C5-C6 -154°; C6-C7-N8-C9 76°; C7-N8-C9-C10 166° | 2.92